## Tautomeric equilibria (calculated, gas phase, 298.15 K, ±0.3 kcal/mol)

tautomer A: tautomer B, ΔH (A to B) (kcal/mol), ΔG (A to B) (kcal/mol)
- NC(=S)NC=O: NC(=S)N=CO, 9.2, 9.2
- NC(=S)NC=O: N=C(S)N=CO, 18.8, 18.8
- NC(=S)NC=O: NC(S)=NC=O, 12.8, 12.3
- NC(=S)NC=O: N=C(S)NC=O, 13.8, 13.4
- O=CCC(=O)NCS: OC=CC(O)=NCS, 10.9, 12.2
- O=CCC(=O)NCS: O=CCC(O)=NCS, 14.4, 14.7
- O=CCC(=O)NCS: O=C(C=CO)NCS, -0.6, -0.1
- O=CCC(=O)NCS: O=CC=C(O)NCS, 3.7, 4.6